A relaxed molecule: calculated positions (Å); atoms in the order of the SMILES, hydrogens last

CO/C=C(/C1CC1)[N+](=O)[O-]

Angles: C1–O2–C3 114°, O2–C3–C4 127°, C3–C4–C5 123°, C3–C4–N8 121°, C5–C4–N8 115°, C4–C5–C6 120°, C4–C5–C7 119°, C6–C5–C7 60°, C5–C6–C7 60°, C5–C7–C6 60°, C4–N8–O9 116°, C4–N8–O10 119°, O9–N8–O10 125°

C3=C4 Z: O2 and N8 on the same side

atom,x (Å),y (Å),z (Å)
C1,2.997,0.542,-1.156
O2,1.673,0.115,-1.464
C3,0.887,-0.015,-0.395
C4,-0.372,-0.486,-0.378
C5,-1.166,-0.618,0.859
C6,-1.037,0.410,1.949
C7,-2.286,0.351,1.118
N8,-1.017,-0.967,-1.588
O9,-1.979,-1.712,-1.431
O10,-0.579,-0.614,-2.674
H11,3.507,0.657,-2.106
H12,3.510,-0.204,-0.551
H13,2.980,1.498,-0.632
H14,1.314,0.276,0.559
H15,-1.353,-1.634,1.177
H16,-1.083,0.055,2.967
H17,-0.376,1.248,1.790
H18,-2.433,1.137,0.391
H19,-3.187,-0.039,1.564